# Calculated conformers (isolated molecules, atoms numbered as in the SMILES, hydrogens last, from a machine-learned potential, ±0.4 kJ/mol)

## C[C@H]1SC[C@H]2CCC[C@@H](CN)[C@H]2[C@@H]1C(C)(C)C

conformer: shape | ΔE (kJ/mol)
1: C8-C9-C10-N11 -64°; C9-C10-N11-H34 177°; C12-C13-C14-C15 57° | 0.00
2: C8-C9-C10-N11 -69°; C9-C10-N11-H34 -174°; C12-C13-C14-C15 -68° | 13.34
3: C8-C9-C10-N11 48°; C9-C10-N11-H34 163°; C12-C13-C14-C15 -177° | 15.29
4: C8-C9-C10-N11 -168°; C9-C10-N11-H34 60°; C12-C13-C14-C15 -72° | 15.46
5: C8-C9-C10-N11 -164°; C9-C10-N11-H34 164°; C12-C13-C14-C15 53° | 15.56

## NN[C@]1(S)CS[C@@H]1F

1: H9-N1-N2-C3 153°; N1-N2-C3-S4 -60°; N2-C3-S4-H12 45° | 0.00
2: H9-N1-N2-C3 -41°; N1-N2-C3-S4 -63°; N2-C3-S4-H12 -59° | 0.00
3: H9-N1-N2-C3 160°; N1-N2-C3-S4 58°; N2-C3-S4-H12 69° | 4.05
4: H9-N1-N2-C3 41°; N1-N2-C3-S4 -56°; N2-C3-S4-H12 77° | 4.61
5: H9-N1-N2-C3 -86°; N1-N2-C3-S4 -53°; N2-C3-S4-H12 -161° | 6.53

15
NN[C@]1(S)CS[C@@H]1F conformer 1, 0.00 kJ/mol
N 0.7566 -1.8568 -0.2317
N 0.4811 -0.7950 0.6795
C 0.2140 0.4517 -0.0101
S 1.6227 0.9686 -1.0122
C -0.1600 1.5201 1.0317
S -1.9345 1.4418 0.5819
C -1.1619 0.4729 -0.7440
F -1.7209 -0.7760 -0.9077
H 1.3451 -2.5194 0.2502
H -0.0948 -2.3156 -0.5303
H -0.3353 -1.0110 1.2463
H 1.8267 -0.2561 -1.5172
H 0.0599 1.2178 2.0521
H 0.2686 2.4960 0.8250
H -1.1673 0.9609 -1.7137

15
NN[C@]1(S)CS[C@@H]1F conformer 2, 0.00 kJ/mol
N 1.8937 1.0795 0.1885
N 1.2396 -0.1682 0.0032
C -0.1882 -0.1805 0.1907
S -0.6320 0.2369 1.8987
C -0.8019 -1.5066 -0.2936
S -2.1334 -0.6232 -1.1866
C -1.0488 0.7406 -0.7332
F -0.2946 1.2131 -1.7904
H 1.3485 1.8354 -0.2152
H 1.9555 1.2399 1.1842
H 1.4575 -0.4794 -0.9345
H 0.0526 -0.7761 2.4440
H -0.1430 -2.0510 -0.9676
H -1.1633 -2.1587 0.4942
H -1.5423 1.5983 -0.2825

15
NN[C@]1(S)CS[C@@H]1F conformer 3, 4.05 kJ/mol
N 0.0245 -0.7466 -1.9287
N 0.7439 -0.3431 -0.7719
C -0.1621 0.0234 0.2779
S -1.3449 -1.2943 0.7887
C -0.8952 1.3207 -0.0979
S 0.2604 2.3240 0.9156
C 0.6325 0.6304 1.4505
F 1.9593 0.2867 1.4713
H 0.6489 -0.6661 -2.7173
H -0.2910 -1.7074 -1.8468
H 1.3860 -1.0549 -0.4422
H -0.4155 -2.0788 1.3518
H -0.8572 1.5315 -1.1602
H -1.9115 1.3773 0.2806
H 0.2217 0.3972 2.4287

15
NN[C@]1(S)CS[C@@H]1F conformer 4, 4.61 kJ/mol
N 1.5141 -1.1144 -1.0542
N 0.1316 -0.8349 -0.9529
C -0.2875 -0.0862 0.1933
S 0.1655 -0.7753 1.8412
C -1.8116 0.1331 0.1830
S -1.6042 1.9429 0.3400
C 0.1110 1.4139 0.1182
F 0.6430 1.7683 -1.0973
H 1.9010 -1.3609 -0.1464
H 1.9683 -0.2760 -1.3887
H -0.3708 -1.7110 -0.9971
H 1.4530 -0.4076 1.8263
H -2.3489 -0.3104 1.0164
H -2.2576 -0.1510 -0.7664
H 0.7932 1.7696 0.8846

## C#C[C@H]1C(=O)NC(=O)[C@H]1[Si](C)(C)C

1: C7-C9-Si10-C11 -54° | 0.00
2: C7-C9-Si10-C11 -68° | 1.97

## CN(C)CSSCc1ccc(C#N)cc1

1: C1-N2-C4-S5 -65°; N2-C4-S5-S6 91°; C4-S5-S6-C7 91°; S5-S6-C7-C8 -62°; S6-C7-C8-C9 -76° | 0.00
2: C1-N2-C4-S5 -64°; N2-C4-S5-S6 176°; C4-S5-S6-C7 94°; S5-S6-C7-C8 -59°; S6-C7-C8-C9 -77° | 4.69
3: C1-N2-C4-S5 -66°; N2-C4-S5-S6 -159°; C4-S5-S6-C7 -91°; S5-S6-C7-C8 57°; S6-C7-C8-C9 -102° | 5.11
4: C1-N2-C4-S5 -64°; N2-C4-S5-S6 -93°; C4-S5-S6-C7 -91°; S5-S6-C7-C8 -63°; S6-C7-C8-C9 -76° | 7.13

## NCCCCC=O

1: H8-N1-C2-C3 77°; N1-C2-C3-C4 -64°; C2-C3-C4-C5 -64°; C3-C4-C5-C6 88°; C4-C5-C6-O7 11°; hydrogen bond N1-H···O7 2.20 Å | 0.00
2: H8-N1-C2-C3 -179°; N1-C2-C3-C4 177°; C2-C3-C4-C5 178°; C3-C4-C5-C6 -73°; C4-C5-C6-O7 -6° | 2.08
3: H8-N1-C2-C3 177°; N1-C2-C3-C4 -178°; C2-C3-C4-C5 -180°; C3-C4-C5-C6 179°; C4-C5-C6-O7 0° | 2.66
4: H8-N1-C2-C3 -59°; N1-C2-C3-C4 180°; C2-C3-C4-C5 180°; C3-C4-C5-C6 180°; C4-C5-C6-O7 0° | 3.09
5: H8-N1-C2-C3 -62°; N1-C2-C3-C4 63°; C2-C3-C4-C5 178°; C3-C4-C5-C6 178°; C4-C5-C6-O7 -1° | 3.60

18
NCCCCC=O conformer 1, 0.00 kJ/mol
N -1.3323 -1.5197 -0.7844
C -1.5180 -0.1631 -0.2799
C -0.5705 0.8072 -0.9690
C 0.9132 0.5560 -0.7082
C 1.3166 0.7357 0.7510
C 1.1894 -0.4838 1.6187
O 0.9871 -1.6050 1.2160
H -0.5004 -1.9241 -0.3725
H -2.1057 -2.1039 -0.4986
H -1.4002 -0.0870 0.8104
H -2.5411 0.1421 -0.5012
H -0.7532 0.7473 -2.0426
H -0.8167 1.8248 -0.6515
H 1.4904 1.2519 -1.3168
H 1.1873 -0.4472 -1.0370
H 0.7552 1.5444 1.2292
H 2.3685 1.0313 0.8363
H 1.3305 -0.3068 2.7001

18
NCCCCC=O conformer 2, 2.08 kJ/mol
N 0.4122 2.9174 -0.3032
C 0.8401 1.6587 0.3047
C 0.0987 0.4954 -0.3264
C 0.5558 -0.8492 0.2222
C -0.2187 -2.0150 -0.3694
C -1.6286 -2.1378 0.1386
O -2.1037 -1.4566 1.0147
H 0.9104 3.6963 0.1060
H -0.5693 3.0729 -0.1119
H 0.6923 1.6264 1.3910
H 1.9110 1.5470 0.1238
H 0.2510 0.5297 -1.4075
H -0.9722 0.6156 -0.1465
H 1.6184 -0.9833 0.0112
H 0.4386 -0.8626 1.3072
H -0.2663 -1.9525 -1.4612
H 0.2654 -2.9734 -0.1549
H -2.2352 -2.9291 -0.3384

18
NCCCCC=O conformer 3, 2.66 kJ/mol
N -2.9282 1.1137 -0.0091
C -1.5852 1.0081 0.5574
C -0.7397 0.0591 -0.2712
C 0.6612 -0.1189 0.2937
C 1.4988 -1.0654 -0.5454
C 2.8973 -1.2652 -0.0374
O 3.3501 -0.7299 0.9452
H -3.5093 1.7125 0.5611
H -2.8847 1.5427 -0.9246
H -1.6797 0.6127 1.5701
H -1.0671 1.9718 0.6378
H -1.2523 -0.9034 -0.3288
H -0.6754 0.4401 -1.2957
H 0.6067 -0.4997 1.3151
H 1.1685 0.8451 0.3591
H 1.0346 -2.0548 -0.6151
H 1.5803 -0.7143 -1.5798
H 3.5241 -1.9544 -0.6324

18
NCCCCC=O conformer 4, 3.09 kJ/mol
N -1.2946 -1.4888 -2.5497
C -0.3858 -1.3640 -1.4157
C -0.4915 -0.0682 -0.6207
C 0.4853 -0.0225 0.5455
C 0.3809 1.2676 1.3368
C 1.3278 1.3564 2.4989
O 2.1176 0.4961 2.8030
H -2.2539 -1.4194 -2.2368
H -1.1489 -0.7269 -3.1992
H 0.6339 -1.4751 -1.7887
H -0.5626 -2.2104 -0.7498
H -0.3098 0.7782 -1.2905
H -1.5157 0.0418 -0.2508
H 1.5073 -0.1377 0.1803
H 0.3081 -0.8678 1.2128
H -0.6302 1.4114 1.7327
H 0.5665 2.1409 0.7021
H 1.2657 2.2884 3.0898

## O=C(C[SiH3])O/N=C/Oc1ccccc1

1: O1-C2-C3-Si4 -96°; O1-C2-O5-N6 179°; C2-O5-N6-C7 -179°; N6-C7-O8-C9 -2°; C7-O8-C9-C10 -83° | 0.00
2: O1-C2-C3-Si4 -81°; O1-C2-O5-N6 11°; C2-O5-N6-C7 -135°; N6-C7-O8-C9 -3°; C7-O8-C9-C10 -55° | 2.70
3: O1-C2-C3-Si4 82°; O1-C2-O5-N6 6°; C2-O5-N6-C7 -142°; N6-C7-O8-C9 -5°; C7-O8-C9-C10 134° | 3.21
4: O1-C2-C3-Si4 -82°; O1-C2-O5-N6 -1°; C2-O5-N6-C7 171°; N6-C7-O8-C9 1°; C7-O8-C9-C10 -116° | 4.28